Dissociation curves (computed, gas phase, molecules kept rigid in the shapes that they have in contact, zero with the same shapes far apart, ±0.1 kcal/mol)

methoxide, C[O-] and dimethyl ether, COC, O···H

distance (Å): interaction energy (kcal/mol)
- 1.68: -9.9
- 1.88: -12.9
- 2.08: -13.6
- 2.28: -13.2
- 2.48: -12.2
- 2.78: -10.5
- 3.08: -8.7
- 3.58: -6.3
- 4.08: -4.6
- 5.08: -2.6
- 6.08: -1.7
- 8.08: -0.8

C/C=C/SC and tetrahydrofuran, C1CCOC1, S···C

- 3.41: -2.4
- 3.61: -4.8
- 3.81: -5.3
- 4.01: -5.0
- 4.21: -4.4
- 4.51: -3.4
- 4.81: -2.5
- 5.31: -1.5
- 5.81: -0.9
- 6.81: -0.4
- 7.81: -0.2
- 9.81: -0.1

C=C[C@@H](O)SC and c1cnc[nH]1, S···H

- 2.21: -4.1
- 2.41: -7.2
- 2.61: -8.0
- 2.81: -7.5
- 3.01: -6.7
- 3.31: -5.2
- 3.61: -3.9
- 4.11: -2.4
- 4.61: -1.5
- 5.61: -0.6
- 6.61: -0.3
- 8.61: -0.1

CN(C)/C=C/O and formaldehyde, C=O, H···O

- 1.56: -1.6
- 1.76: -5.6
- 1.96: -6.5
- 2.16: -6.0
- 2.36: -5.2
- 2.66: -3.8
- 2.96: -2.8
- 3.46: -1.7
- 3.96: -1.0
- 4.96: -0.5
- 5.96: -0.2
- 7.96: -0.1